# Computed electron affinities of radicals (gas phase, 298.15 K, ±2 kJ/mol)

| radical | anion | electron affinity (kJ/mol) |
| --- | --- | --- |
| [NH]C(=O)COC(=O)CBr | [NH-]C(=O)COC(=O)CBr | 314 |
| NC(=O)[CH]OC(=O)CBr | NC(=O)[CH-]OC(=O)CBr | 184 |
| NC(=O)COC(=O)[CH]Br | NC(=O)COC(=O)[CH-]Br | 251 |
| [NH]C(=O)COC(=O)CC(=O)O | [NH-]C(=O)COC(=O)CC(=O)O | 340 |
| NC(=O)[CH]OC(=O)CC(=O)O | NC(=O)[CH-]OC(=O)CC(=O)O | 246 |
| NC(=O)COC(=O)[CH]C(=O)O | NC(=O)COC(=O)[CH-]C(=O)O | 345 |
| NC(=O)COC(=O)CC([O])=O | NC(=O)COC(=O)CC(=O)[O-] | 438 |
| [NH]C(=O)COC(=O)CC(N)=O | [NH-]C(=O)COC(=O)CC(N)=O | 355 |
| NC(=O)[CH]OC(=O)CC(N)=O | NC(=O)[CH-]OC(=O)CC(N)=O | 220 |
| NC(=O)[CH]C(=O)OCC(N)=O | NC(=O)[CH-]C(=O)OCC(N)=O | 304 |
| [NH]C(=O)CC(=O)OCC(N)=O | [NH-]C(=O)CC(=O)OCC(N)=O | 372 |
| [NH]C(=O)COC(=O)CC1CC1 | [NH-]C(=O)COC(=O)CC1CC1 | 307 |
| NC(=O)[CH]OC(=O)CC1CC1 | NC(=O)[CH-]OC(=O)CC1CC1 | 157 |
| NC(=O)COC(=O)[CH]C1CC1 | NC(=O)COC(=O)[CH-]C1CC1 | 202 |
| [NH]C(=O)COC(=O)CCc1ccccc1 | [NH-]C(=O)COC(=O)CCc1ccccc1 | 295 |
| NC(=O)[CH]OC(=O)CCc1ccccc1 | NC(=O)[CH-]OC(=O)CCc1ccccc1 | 160 |
| NC(=O)COC(=O)[CH]Cc1ccccc1 | NC(=O)COC(=O)[CH-]Cc1ccccc1 | 229 |
| [NH]C(=O)COC(=O)CON=O | [NH-]C(=O)COC(=O)CON=O | 325 |
| NC(=O)[CH]OC(=O)CON=O | NC(=O)[CH-]OC(=O)CON=O | 181 |